# Calculated geometry (gas phase, Å, at the energy minimum)

## CC(C)(C)c1ccc(C=O)nc1, C10H13NO

Rotational constants (GHz): 2.490, 0.490, 0.449

25
CC(C)(C)c1ccc(C=O)nc1
O -3.885 -2.788 1.781
H 2.009 1.073 1.438
H -4.386 -0.828 1.843
C -1.172 0.727 0.422
C 1.173 0.653 -0.524
H 1.930 -1.041 -1.665
H 1.005 2.378 0.805
C 0.791 1.444 -1.781
H 2.594 -0.922 -0.028
C -2.376 -1.102 1.044
C -0.178 -1.419 0.176
H 0.390 0.781 -2.547
C 1.731 1.613 0.533
H -1.143 1.806 0.332
C -1.347 -1.962 0.689
C -0.065 -0.038 0.029
H -1.479 -3.027 0.820
H 3.128 0.193 -1.283
H 0.635 -2.072 -0.105
C 2.265 -0.347 -0.894
N -2.300 0.228 0.916
H 2.619 2.115 0.146
H 1.672 1.944 -2.186
C -3.654 -1.615 1.602
H 0.042 2.204 -1.564

## NC(=O)c1cnnc(OC[C@@H]2CCCC[C@@H]2[N+](=O)[O-])n1, C11H15N5O4

Rotational constants (GHz): 0.701, 0.169, 0.152

35
NC(=O)c1cnnc(OC[C@@H]2CCCC[C@@H]2[N+](=O)[O-])n1
H -0.490 -0.856 -3.569
N 0.387 2.566 1.571
C -0.517 4.675 2.376
C 1.228 -0.809 0.783
N 0.437 5.252 1.624
H 1.076 4.676 1.104
H -0.783 -1.007 0.154
C -0.800 -3.405 -1.238
N 1.692 -0.754 -2.189
C -1.482 2.440 3.019
C -0.557 -2.821 -2.625
C 0.201 -2.857 -0.226
C 0.304 1.228 1.572
H -0.736 -4.492 -1.268
H -1.816 -3.153 -0.918
N -0.598 0.491 2.212
H -1.665 -1.013 -2.271
N -1.511 1.119 2.958
C 0.310 -0.679 -1.585
C 0.200 -1.327 -0.207
O 1.240 0.630 0.842
C -0.523 3.169 2.309
O 2.428 -1.681 -1.877
C -0.660 -1.301 -2.588
H 0.138 0.393 -1.517
H 2.236 -1.071 0.475
O 1.973 0.114 -2.999
H -2.225 2.931 3.628
H 0.432 -3.118 -2.982
O -1.328 5.266 3.063
H 1.199 -3.221 -0.464
H 0.517 6.251 1.622
H 1.026 -1.213 1.772
H -0.049 -3.211 0.776
H -1.283 -3.213 -3.337

## CN(C)c1scc2c1[C@@H](Cc1ccc(CO)cc1)CC[C@@H]2N(C)C, C20H28N2OS

Rotational constants (GHz): 0.272, 0.156, 0.125

52
CN(C)c1scc2c1[C@@H](Cc1ccc(CO)cc1)CC[C@@H]2N(C)C
N 2.246 -0.797 -3.082
C 3.196 -1.889 -3.167
H -0.304 -3.156 3.788
C 1.741 -0.605 -1.723
H -2.322 0.346 0.952
H 2.753 -2.794 -2.753
H -3.649 -3.924 2.251
H 1.430 2.142 0.629
C -0.396 0.262 -2.771
C 0.488 0.233 -1.734
H 4.140 -1.690 -2.638
H -2.105 -4.768 2.364
C 0.098 1.112 1.932
C 0.102 1.069 -0.636
C -0.739 -2.395 3.153
C -2.530 -1.636 1.753
C 2.024 0.103 0.641
S -1.693 1.332 -2.472
C -1.068 1.746 -0.905
H 0.873 -1.015 3.440
C -3.095 2.961 -0.446
H -3.197 3.446 -1.427
H 3.601 -0.664 -0.619
H 2.738 0.347 1.431
H -1.447 4.569 0.786
C -1.972 -2.635 2.546
C -2.686 -3.940 2.768
H 0.053 3.733 0.374
C 2.802 0.408 -3.673
H -3.257 -3.481 4.565
N -1.711 2.700 -0.097
C -1.869 -0.426 1.559
H 0.788 1.277 2.763
H -3.527 3.620 0.306
H -3.493 -1.802 1.287
C 0.925 1.168 0.629
C 2.724 -0.020 -0.705
H -0.908 4.492 -0.908
H 3.756 0.711 -3.218
C -0.960 3.942 0.040
H -0.622 1.929 1.932
H 2.094 1.229 -3.575
O -2.856 -4.246 4.147
H -3.658 2.030 -0.459
C -0.631 -0.185 2.154
H 3.436 -2.072 -4.214
H 1.474 -1.606 -1.366
H 2.979 0.233 -4.734
H 1.588 -0.866 0.898
H -0.341 -0.305 -3.685
C -0.082 -1.188 2.958
H 3.068 0.964 -1.036

## CN(C)c1scc2c1[C@@H](Cc1ccc(CO)cc1)CC[C@H]2N(C)C, C20H28N2OS

Rotational constants (GHz): 0.311, 0.126, 0.096

52
CN(C)c1scc2c1[C@@H](Cc1ccc(CO)cc1)CC[C@H]2N(C)C
H -3.658 0.690 -5.251
H 2.767 0.993 3.830
H 3.216 -3.137 0.550
H 4.804 -2.382 0.293
H 0.993 0.402 -1.262
C -1.711 -1.297 -3.803
C -3.513 -0.951 -2.259
H -4.570 -0.819 -2.061
N 0.168 1.844 3.800
H 4.005 -1.106 -2.346
H 4.863 -0.241 -1.050
H -4.016 -2.086 -5.243
H 0.248 -1.423 -2.944
C 0.418 1.842 2.359
C -0.390 0.599 4.299
H -1.239 1.442 -0.655
H 3.322 0.382 -1.672
C 0.537 0.279 -0.276
H -1.682 2.919 3.848
C -0.243 -1.052 -0.311
H 0.488 -1.854 -0.427
H -0.200 3.897 3.862
C -4.050 -1.133 -4.715
C 1.548 0.904 2.014
C -1.242 -1.106 -1.432
C 2.743 -0.567 0.665
H 0.755 2.858 2.121
H 0.207 -0.240 3.948
C -0.366 1.484 -0.003
N 3.121 -1.316 -0.466
S 3.726 -0.440 2.097
H -0.746 -1.205 0.645
C -0.809 -1.285 -2.750
H 0.177 2.400 -0.257
C -0.647 2.969 4.216
H -1.541 2.340 1.593
H 3.945 -3.130 -1.064
C -0.793 1.557 1.461
O -3.743 -0.154 -5.699
C 3.874 -0.524 -1.434
C -3.078 -1.129 -3.568
C 2.612 0.635 2.827
C -2.604 -0.942 -1.203
H -1.434 0.439 3.995
H -2.960 -0.802 -0.190
H -1.363 -1.434 -4.818
C 1.618 0.209 0.768
H -0.360 0.610 5.388
H -5.066 -0.998 -4.334
H -0.683 3.000 5.304
C 3.813 -2.555 -0.149
H -1.260 0.615 1.757

## OB(O)[N@@]1C[C@@H]1c1cccs1, C6H8BNO2S

Rotational constants (GHz): 2.443, 0.505, 0.493

19
OB(O)[N@@]1C[C@@H]1c1cccs1
B -2.100 -1.048 -1.308
C -0.008 -0.743 0.159
H 1.899 3.729 0.944
H 2.830 -0.494 0.578
N -1.378 -0.464 -0.215
C -1.149 -1.053 1.080
O -1.699 -0.878 -2.606
C 1.787 2.667 0.804
H 0.475 -1.597 -0.306
H -1.303 -0.399 1.929
O -3.236 -1.752 -1.049
H -0.931 -0.311 -2.683
H 3.799 1.919 1.016
C 2.235 0.407 0.594
H -1.423 -2.091 1.222
H -3.679 -2.015 -1.857
C 2.757 1.708 0.834
S 0.241 2.004 0.475
C 0.882 0.411 0.390

## OB(O)[N@@]1C[C@H]1c1cccs1, C6H8BNO2S

Rotational constants (GHz): 1.695, 0.688, 0.646

19
OB(O)[N@@]1C[C@H]1c1cccs1
C -0.756 0.869 -1.014
C -1.704 1.430 -0.010
C 1.304 0.762 0.536
O -1.037 -2.212 -0.048
O -2.419 -1.135 1.522
H -0.523 -2.078 -0.846
C 2.906 -0.462 -0.611
C 0.635 0.537 -0.636
B -1.737 -1.104 0.340
H -0.893 1.164 -2.047
H 3.291 0.266 1.380
N -1.850 0.073 -0.474
S 1.609 -0.378 -1.726
H -2.452 2.136 -0.345
H -1.347 1.580 1.001
H -2.334 -1.989 1.947
C 2.606 0.189 0.550
H 3.819 -0.967 -0.876
H 0.885 1.318 1.359